Reaction enthalpies from bond strengths, calculated (gas phase, 298.15 K, bond dissociation enthalpies in kcal/mol, ±0.5 kcal/mol)

C=NC(=O)COC(C)=O + bromine, BrBr -> C=NC(=O)CBr + CC(=O)OBr: ΔH 23.3 kcal/mol
  broken: C-O in C=NC(=O)COC(C)=O 82.4, Br-Br in bromine, BrBr 46.0
  formed: C-Br in C=NC(=O)CBr 62.6, O-Br in CC(=O)OBr 42.5

CC(=O)OC(C)[N+](=O)[O-] + hydrogen chloride, Cl -> chloromethane, CCl + CC(OC=O)[N+](=O)[O-]: ΔH 16.0 kcal/mol
  broken: C-C in CC(=O)OC(C)[N+](=O)[O-] 97.2, Cl-H in hydrogen chloride, Cl 103.0
  formed: C-Cl in chloromethane, CCl 83.6, C-H in CC(OC=O)[N+](=O)[O-] 100.6